Computed proton affinities of C[Si](C)(C)n1nc2ccc(C#Cc3cnnc([N+](=O)[O-])n3)cc2n1 (gas phase, 298.15 K, from a machine-learned potential, ±3 kJ/mol)

| ion formed | atom | proton affinity (kJ/mol) |
| --- | --- | --- |
| C[Si](C)(C)n1nc2ccc(C#Cc3cn[nH+]c([N+](=O)[O-])n3)cc2n1 | N | 897 |
| C[Si](C)(C)n1nc2ccc(C#Cc3cnnc([N+](=O)[O-])n3)cc2[nH+]1 | N | 890 |
| C[Si](C)(C)n1nc2cc(C#Cc3cnnc([N+](=O)[O-])n3)ccc2[nH+]1 | N | 888 |
| C[Si](C)(C)n1nc2ccc(C#Cc3c[nH+]nc([N+](=O)[O-])n3)cc2n1 | N | 862 |
| C[Si](C)(C)n1nc2ccc(C#Cc3cnnc([N+](=O)[O-])[nH+]3)cc2n1 | N | 862 |